## Enthalpies of isomers (calculated, isolated molecules, 298.15 K, ±0.011 eV)

### C3H5NO5

isomer: ΔH relative to the lowest isomer listed (eV)
O=C(CO)[C@@H](O)[N+](=O)[O-]: 0.487
COOC(=O)C[N+](=O)[O-]: 2.869
COC(=O)OC[N+](=O)[O-]: 0.000
CC(=O)OCO[N+](=O)[O-]: 0.994
O=CCC(O)(O)[N+](=O)[O-]: 0.032
COC(=O)CO[N+](=O)[O-]: 1.282
O=C(O)CCO[N+](=O)[O-]: 0.716
O=C(CO)CO[N+](=O)[O-]: 1.714
C[C@@H](O[N+](=O)[O-])C(=O)O: 0.706
COC(=O)[C@@H](O)[N+](=O)[O-]: 0.136
O=C[C@@H](O)[C@@H](O)[N+](=O)[O-]: 0.482

### C16H21NO

c1ccc(O[C@@H]2C[C@@H]3CC[C@@H]4NCC[C@]34C2)cc1: 0.451
c1ccc(O[C@@H]2C[C@H]3CC[C@@H]4NCC[C@@]34C2)cc1: 2.122
c1ccc(O[C@@H]2C[C@@H]3CC[C@H]4NCC[C@@]34C2)cc1: 0.000
c1ccc(O[C@@H]2C[C@@H]3CC[C@H]4NCC[C@]34C2)cc1: 2.132

### C11H13NO2

CC(=O)OC/N=C\Cc1ccccc1: 0.119
CC(=O)OC/N=C/Cc1ccccc1: 0.000

### C9H12BNO4

C=CO/N=C(\B(O)O)[C@@]1(C=O)C[C@@H]1C=C: 0.105
C=CO/N=C(\B(O)O)[C@@]1(C=O)C[C@H]1C=C: 0.031
C=CO/N=C(/B(O)O)[C@@]1(C=O)C[C@H]1C=C: 0.000
C=CO/N=C(/B(O)O)[C@@]1(C=O)C[C@@H]1C=C: 0.048